**Molecules in contact (computed, isolated molecules, best geometry found, against the relaxed molecules far apart, machine-learned potential, ±0.004 eV)**

pair: interaction energy (eV)
hydrogen sulfide (S) with methylphosphine (CP): -0.095
glyoxal (O=CC=O) with cyclopentadiene (C1=CCC=C1): -0.224
fluoride ([F-]) with cyclohexane (C1CCCCC1): -0.342